# Computed isomers (gas phase, 298.15 K)

## C6H6N2O (±0.008 eV)

isomer,enthalpy above the lowest of these (eV)
O/N=C\c1ccccn1,0.048
O/N=C/c1ccccn1,0.000

## C12H20ClFN4OS2 (±0.013 eV)

isomer,enthalpy above the lowest of these (eV)
CC(C)[C@@H](Sc1nnc[nH]1)[C@]1(N(C)O)C[C@@H](Cl)CS[C@@H]1F,0.225
CC(C)[C@@H](Sc1nnc[nH]1)[C@@]1(N(C)O)C[C@@H](Cl)CS[C@@H]1F,0.092
CC(C)[C@@H](Sc1nnc[nH]1)[C@@]1(N(C)O)C[C@@H](Cl)CS[C@H]1F,0.000

## C3H2ClNO (±0.007 eV)

isomer,enthalpy above the lowest of these (eV)
N#C[C@@H]1O[C@@H]1Cl,0.032
N#C[C@@H]1O[C@H]1Cl,0.000

## C9H17BClNO3S (±0.011 eV)

isomer,enthalpy above the lowest of these (eV)
OB(O)[C@@H]1CC[C@](Cl)(O[C@H]2CCCCN2)S1,0.108
OB(O)[C@@H]1CC[C@](Cl)(O[C@@H]2CCCCN2)S1,0.023
OB(O)[C@@H]1CC[C@@](Cl)(O[C@H]2CCCCN2)S1,0.019
OB(O)[C@@H]1CC[C@@](Cl)(O[C@@H]2CCCCN2)S1,0.000

## C5H4F6O (±0.02 eV)

isomer,enthalpy above the lowest of these (eV)
C/C(=C\OC(F)(F)F)C(F)(F)F,0.506
O/C(=C\C(F)(F)F)CC(F)(F)F,0.315
O=C[C@@H](CC(F)(F)F)C(F)(F)F,0.164
O=C(CC(F)(F)F)CC(F)(F)F,0.000

## C10H11BClNO2 (±0.03 eV)

isomer,enthalpy above the lowest of these (eV)
N#Cc1ccc([C@@H](Cl)CCB(O)O)cc1,0.068
N#Cc1ccc(CC[C@@H](Cl)B(O)O)cc1,0.000